**Reaction thermochemistry (calculated, gas phase, 298.15 K, from a machine-learned potential, ±0.03 eV)**

| reaction | type | heat of reaction (eV) | ΔG (eV) |
| --- | --- | --- | --- |
| C#CCC(C)OS(C)(=O)=O + C = C#CCCOS(C)(=O)=O + CC | exchange of groups with methane | 0.345 | 0.276 |
| C#CCC(C)OS(C)(=O)=O + O = C#CCC(C)O + CS(=O)(=O)O | hydrolysis of the sulfonate or sulfate | 0.153 | 0.073 |
| C#CCC(C)OS(C)(=O)=O + ClCl = C#CC(Cl)C(C)OS(C)(=O)=O + Cl | chlorination of a saturated carbon | -1.086 | -1.066 |
| C#CCC(C)OS(C)(=O)=O + N = C#CCC(C)N + CS(=O)(=O)O | exchange of methylsulfonyloxy for amino | 0.081 | 0.006 |
| C#CCC(C)OS(C)(=O)=O + ClCl = C#CCC(C)(Cl)OS(C)(=O)=O + Cl | chlorination of a saturated carbon | -1.162 | -1.116 |
| C#CCC(C)OS(C)(=O)=O + [H][H] = C=CCC(C)OS(C)(=O)=O | hydrogenation of the C#C bond to C=C | -1.727 | -1.349 |
| C#CCC(C)OS(C)(=O)=O + C = C#C + CCC(C)OS(C)(=O)=O | exchange of groups with methane | 0.283 | 0.264 |